Computed reaction enthalpies from bond strengths (gas phase, 298.15 K, bond dissociation enthalpies in kcal/mol, ±0.5 kcal/mol)

C=CC=Cc1ccc(C)cc1 + hydrogen chloride (Cl) → C=CC=CCl + toluene (Cc1ccccc1); broken C-C in C=CC=Cc1ccc(C)cc1 118.3, Cl-H in hydrogen chloride (Cl) 103.0; formed C-Cl in C=CC=CCl 95.9, C-H in toluene (Cc1ccccc1) 112.9; ΔH 221.3 - 208.8 = 12.5 kcal/mol